Calculated positions (Å), relaxed molecules. Atoms in the order of the SMILES, hydrogens last

CC(=O)O/C=C(\O)CB(O)O

atom x y z
C1 2.342 0.799 3.013
C2 2.125 0.793 1.532
O3 2.970 0.933 0.692
O4 0.812 0.590 1.243
C5 0.462 0.551 -0.106
C6 -0.830 0.375 -0.396
O7 -1.775 0.221 0.572
C8 -1.376 0.257 -1.773
B9 -1.762 -1.229 -2.159
O10 -1.131 -2.312 -1.623
O11 -2.723 -1.430 -3.098
H12 3.364 1.095 3.221
H13 1.644 1.480 3.492
H14 2.162 -0.199 3.407
H15 1.251 0.696 -0.822
H16 -1.344 0.295 1.430
H17 -0.625 0.604 -2.487
H18 -2.243 0.910 -1.881
H19 -0.473 -2.063 -0.972
H20 -2.850 -2.364 -3.285

Double bonds: C2=O3, C5=C6

C5=C6 Z: O4 and O7 on the same side

N#CCCOC(=O)/C=C/[N+](=O)[O-]

atom x y z
N1 -2.431 2.205 2.178
C2 -2.305 1.074 1.972
C3 -2.122 -0.353 1.714
C4 -0.684 -0.792 1.947
O5 0.225 -0.069 1.108
C6 0.281 -0.483 -0.166
O7 -0.369 -1.392 -0.617
C8 1.255 0.333 -0.930
C9 1.482 0.030 -2.201
N10 2.438 0.803 -2.986
O11 3.015 1.737 -2.452
O12 2.585 0.439 -4.145
H13 -2.775 -0.917 2.380
H14 -2.419 -0.576 0.691
H15 -0.592 -1.857 1.748
H16 -0.365 -0.568 2.959
H17 1.762 1.153 -0.446
H18 1.019 -0.769 -2.754

Double bonds: C6=O7, C8=C9, N10=O11
Triple bond: N1#C2

C8=C9 E: C6 and N10 on opposite sides